Computed effects of one substituent (gas phase, 298.15 K, ±2 kJ/mol)

**Bond dissociation enthalpy**

substituent,molecule,product,bond dissociation enthalpy (kJ/mol)
trifluoromethyl,Oc1nc2ccc(C(F)(F)F)cc2[nH]1,Oc1nc2ccc(C(F)(F)F)[c]c2[nH]1 + [H],481.6
isopropyl,CC(C)c1ccc2nc(O)[nH]c2c1,CC(C)c1[c]c2[nH]c(O)nc2cc1 + [H],473.1
ethynyl,C#Cc1ccc2nc(O)[nH]c2c1,C#Cc1[c]c2[nH]c(O)nc2cc1 + [H],480.8
ethyl,CCc1ccc2nc(O)[nH]c2c1,CCc1[c]c2[nH]c(O)nc2cc1 + [H],474.9
hydroxymethyl,OCc1ccc2nc(O)[nH]c2c1,OCc1[c]c2[nH]c(O)nc2cc1 + [H],478.2
methylthio,CSc1ccc2nc(O)[nH]c2c1,CSc1[c]c2[nH]c(O)nc2cc1 + [H],478.1
carbamoyl,NC(=O)c1ccc2nc(O)[nH]c2c1,NC(=O)c1[c]c2[nH]c(O)nc2cc1 + [H],472.4
cyclopropyl,Oc1nc2ccc(C3CC3)cc2[nH]1,Oc1nc2ccc(C3CC3)[c]c2[nH]1 + [H],473.7

substituent,molecule,product,bond dissociation enthalpy (kJ/mol)
dimethylamino,CN(C)c1ccc([N+](=O)[O-])cc1,CN(C)c1c[c]c([N+](=O)[O-])cc1 + [H],481.4
nitro,O=[N+]([O-])c1ccc([N+](=O)[O-])cc1,O=[N+]([O-])c1[c]cc([N+](=O)[O-])cc1 + [H],486.9
chloromethyl,O=[N+]([O-])c1ccc(CCl)cc1,O=[N+]([O-])c1[c]cc(CCl)cc1 + [H],484.3
benzyl,O=[N+]([O-])c1ccc(Cc2ccccc2)cc1,O=[N+]([O-])c1[c]cc(Cc2ccccc2)cc1 + [H],482.3
cyanomethyl,N#CCc1ccc([N+](=O)[O-])cc1,N#CCc1c[c]c([N+](=O)[O-])cc1 + [H],484.9
chloro,O=[N+]([O-])c1ccc(Cl)cc1,O=[N+]([O-])c1[c]cc(Cl)cc1 + [H],484.6
methylsulfonyl,CS(=O)(=O)c1ccc([N+](=O)[O-])cc1,CS(=O)(=O)c1c[c]c([N+](=O)[O-])cc1 + [H],485.5
fluoro,O=[N+]([O-])c1ccc(F)cc1,O=[N+]([O-])c1[c]cc(F)cc1 + [H],485.0

**Proton affinity**

substituent,molecule,product,proton affinity (kJ/mol)
tert-butyl,CC(C)(C)N1CC(F)CC1=O,CC(C)(C)N1CC(F)CC1=[OH+],905.8
methylthio,CSN1CC(F)CC1=O,CSN1CC(F)CC1=[OH+],890.0
acetoxy,CC(=O)ON1CC(F)CC1=O,CC(=O)ON1CC(F)CC1=[OH+],869.9
phenyl,O=C1CC(F)CN1c1ccccc1,[OH+]=C1CC(F)CN1c1ccccc1,898.0
ethynyl,C#CN1CC(F)CC1=O,C#CN1CC(F)CC1=[OH+],857.7
acetyl,CC(=O)N1CC(F)CC1=O,CC(=O)N1CC(F)CC1=[OH+],866.5
carboxy,O=C(O)N1CC(F)CC1=O,O=C(O)N1CC(F)CC1=[OH+],846.4
vinyl,C=CN1CC(F)CC1=O,C=CN1CC(F)CC1=[OH+],872.7